Enthalpies of isomers of C12H15N (computed, isolated molecules, 298.15 K, ±1 kJ/mol)

{"isomer": "C=CC/C=N\\CCc1ccccc1", "enthalpy_above_the_lowest_of_these_kj_per_mol": 12.6}
{"isomer": "C=CC/C=N/CCc1ccccc1", "enthalpy_above_the_lowest_of_these_kj_per_mol": 0.0}